# Computed reaction thermochemistry (gas phase, 298.15 K, ±0.8 kcal/mol)

reaction: type | reaction enthalpy (kcal/mol)
CC(=O)Oc1ccccc1C + fluoroform, FC(F)F ⇌ CC(=O)Oc1ccccc1C(F)(F)F + methane, C: reverse of the exchange of groups with methane | -3.0
O=C(CCl)Oc1ccccc1C(F)(F)F + hydrogen chloride, Cl ⇌ CC(=O)Oc1ccccc1C(F)(F)F + chlorine, ClCl: reverse of the chlorination of a saturated carbon | 22.5
hydrogen cyanide, C#N + CC(C)(C)CC(N)=O ⇌ CC(C)(C#N)CC(N)=O + methane, C: reverse of the exchange of groups with methane | -9.8
CC(C#N)(CCl)CC(N)=O + hydrogen chloride, Cl ⇌ CC(C)(C#N)CC(N)=O + chlorine, ClCl: reverse of the chlorination of a saturated carbon | 26.2
CC(=O)Oc1cc([N+](=O)[O-])cc(N)c1N(C)C + water, O ⇌ CC(=O)Oc1cccc(N)c1N(C)C + nitric acid, O[N+](=O)[O-]: reverse of the nitration of the aromatic ring with nitric acid | 31.2
CC(=O)Oc1c([N+](=O)[O-])ccc(N)c1N(C)C + water, O ⇌ CC(=O)Oc1cccc(N)c1N(C)C + nitric acid, O[N+](=O)[O-]: reverse of the nitration of the aromatic ring with nitric acid | 29.1
FC(F)(F)c1ccc2nocc2c1Cl + hydrogen chloride, Cl ⇌ FC(F)(F)c1ccc2nocc2c1 + chlorine, ClCl: reverse of the chlorination of the aromatic ring | 25.0
O=[N+]([O-])c1onc2ccc(C(F)(F)F)cc12 + water, O ⇌ FC(F)(F)c1ccc2nocc2c1 + nitric acid, O[N+](=O)[O-]: reverse of the nitration of the aromatic ring with nitric acid | 20.7